Calculated positions (nm) and forces (kJ/mol/nm, ±9), one bond to hydrogen stretched or pressed. Atoms in the order of the SMILES, hydrogens last

molecule	bond	relaxed length (nm)	length (nm)	force on H, away from its neighbour (kJ/mol/nm)	energy above the relaxed shape (kJ/mol)
CO/C(CCN)=N/CC(C)C	C10–H25	0.1093	0.0963	5985	34.3

## CO/C(CCN)=N/CC(C)C

29
positions, forces
C -0.1970 -0.1189 -0.2406 13 0 9
O -0.0838 -0.1759 -0.1755 -8 0 -14
C -0.0196 -0.0954 -0.0875 4 -17 7
C 0.1005 -0.1675 -0.0333 -2 15 -3
C 0.2159 -0.1664 -0.1346 5 25 29
N 0.2689 -0.0350 -0.1685 15 -33 -10
N -0.0622 0.0220 -0.0667 -8 2 -19
C 0.0029 0.1112 0.0268 2 4 20
C -0.0910 0.1486 0.1412 -121 57 -63
C -0.1240 0.0269 0.2264 -4719 2012 -2354
C -0.0285 0.2589 0.2255 39 -17 -10
H -0.2348 -0.1967 -0.3061 3 0 -2
H -0.2723 -0.0897 -0.1678 -5 2 5
H -0.1681 -0.0309 -0.2976 -2 0 -2
H 0.0712 -0.2706 -0.0133 -5 -15 1
H 0.1330 -0.1231 0.0606 2 3 -5
H 0.1824 -0.2140 -0.2265 -10 -17 -21
H 0.2976 -0.2267 -0.0952 5 5 2
H 0.1960 0.0236 -0.2070 -21 14 -4
H 0.3031 0.0119 -0.0857 7 9 14
H 0.0957 0.0711 0.0693 3 2 -10
H 0.0294 0.2021 -0.0278 5 -4 4
H -0.1834 0.1859 0.0963 19 24 -16
H -0.1691 -0.0522 0.1667 -89 44 -36
H -0.0440 -0.0080 0.2672 4981 -2157 2521
H -0.1933 0.0528 0.3064 -90 35 -59
H -0.0068 0.3472 0.1654 0 -5 10
H 0.0652 0.2248 0.2702 -10 10 -2
H -0.0949 0.2886 0.3066 -15 4 12